Bond lengths and angles (calculated, gas phase, atoms numbered as in the SMILES, hydrogens last)

OO/C=C/CC1CC1:

{"bond": "O1-O2", "length_angstrom": 1.441}
{"bond": "O2-C3", "length_angstrom": 1.371}
{"bond": "C3=C4", "length_angstrom": 1.329}
{"bond": "C4-C5", "length_angstrom": 1.499}
{"bond": "C5-C6", "length_angstrom": 1.509}
{"bond": "C6-C7", "length_angstrom": 1.500}
{"bond": "C7-C8", "length_angstrom": 1.506}
{"bond": "C8-C6", "length_angstrom": 1.501}
{"bond": "O1-H9", "length_angstrom": 0.965}
{"bond": "C3-H10", "length_angstrom": 1.083}
{"bond": "C4-H11", "length_angstrom": 1.080}
{"bond": "C5-H12", "length_angstrom": 1.094}
{"bond": "C5-H13", "length_angstrom": 1.092}
{"bond": "C6-H14", "length_angstrom": 1.082}
{"bond": "C7-H15", "length_angstrom": 1.079}
{"bond": "C7-H16", "length_angstrom": 1.080}
{"bond": "C8-H17", "length_angstrom": 1.079}
{"bond": "C8-H18", "length_angstrom": 1.081}

{"angle": "O1-O2-C3", "value_degrees": 110.1}
{"angle": "O2-C3-C4", "value_degrees": 128.5}
{"angle": "C3-C4-C5", "value_degrees": 121.7}
{"angle": "C4-C5-C6", "value_degrees": 112.1}
{"angle": "C5-C6-C7", "value_degrees": 119.7}
{"angle": "C5-C6-C8", "value_degrees": 118.9}
{"angle": "C7-C6-C8", "value_degrees": 60.2}
{"angle": "C6-C7-C8", "value_degrees": 59.9}
{"angle": "C7-C8-C6", "value_degrees": 59.8}

OO/C=C\CC1CC1:

{"bond": "O1-O2", "length_angstrom": 1.454}
{"bond": "O2-C3", "length_angstrom": 1.375}
{"bond": "C3=C4", "length_angstrom": 1.332}
{"bond": "C4-C5", "length_angstrom": 1.498}
{"bond": "C5-C6", "length_angstrom": 1.511}
{"bond": "C6-C7", "length_angstrom": 1.501}
{"bond": "C7-C8", "length_angstrom": 1.507}
{"bond": "C8-C6", "length_angstrom": 1.499}
{"bond": "O1-H9", "length_angstrom": 0.965}
{"bond": "C3-H10", "length_angstrom": 1.080}
{"bond": "C4-H11", "length_angstrom": 1.082}
{"bond": "C5-H12", "length_angstrom": 1.091}
{"bond": "C5-H13", "length_angstrom": 1.092}
{"bond": "C6-H14", "length_angstrom": 1.082}
{"bond": "C7-H15", "length_angstrom": 1.080}
{"bond": "C7-H16", "length_angstrom": 1.079}
{"bond": "C8-H17", "length_angstrom": 1.079}
{"bond": "C8-H18", "length_angstrom": 1.081}

{"angle": "O1-O2-C3", "value_degrees": 107.2}
{"angle": "O2-C3-C4", "value_degrees": 120.4}
{"angle": "C3-C4-C5", "value_degrees": 124.8}
{"angle": "C4-C5-C6", "value_degrees": 112.5}
{"angle": "C5-C6-C7", "value_degrees": 119.0}
{"angle": "C5-C6-C8", "value_degrees": 118.5}
{"angle": "C7-C6-C8", "value_degrees": 60.3}
{"angle": "C6-C7-C8", "value_degrees": 59.8}
{"angle": "C7-C8-C6", "value_degrees": 59.9}

CP(C)c1ccc2ccccc2c1N:

{"bond": "C1-P2", "length_angstrom": 1.836}
{"bond": "P2-C3", "length_angstrom": 1.836}
{"bond": "P2-C4", "length_angstrom": 1.827}
{"bond": "C4:C5", "length_angstrom": 1.419}
{"bond": "C5:C6", "length_angstrom": 1.365}
{"bond": "C6:C7", "length_angstrom": 1.418}
{"bond": "C7:C8", "length_angstrom": 1.415}
{"bond": "C8:C9", "length_angstrom": 1.372}
{"bond": "C9:C10", "length_angstrom": 1.409}
{"bond": "C10:C11", "length_angstrom": 1.373}
{"bond": "C11:C12", "length_angstrom": 1.416}
{"bond": "C12:C13", "length_angstrom": 1.436}
{"bond": "C13-N14", "length_angstrom": 1.391}
{"bond": "C13:C4", "length_angstrom": 1.389}
{"bond": "C12:C7", "length_angstrom": 1.417}
{"bond": "C1-H15", "length_angstrom": 1.090}
{"bond": "C1-H16", "length_angstrom": 1.090}
{"bond": "C1-H17", "length_angstrom": 1.089}
{"bond": "C3-H18", "length_angstrom": 1.090}
{"bond": "C3-H19", "length_angstrom": 1.090}
{"bond": "C3-H20", "length_angstrom": 1.089}
{"bond": "C5-H21", "length_angstrom": 1.082}
{"bond": "C6-H22", "length_angstrom": 1.082}
{"bond": "C8-H23", "length_angstrom": 1.082}
{"bond": "C9-H24", "length_angstrom": 1.081}
{"bond": "C10-H25", "length_angstrom": 1.081}
{"bond": "C11-H26", "length_angstrom": 1.080}
{"bond": "N14-H27", "length_angstrom": 1.009}
{"bond": "N14-H28", "length_angstrom": 1.006}

{"angle": "C1-P2-C3", "value_degrees": 99.7}
{"angle": "C1-P2-C4", "value_degrees": 101.4}
{"angle": "C3-P2-C4", "value_degrees": 100.7}
{"angle": "P2-C4-C5", "value_degrees": 121.4}
{"angle": "P2-C4-C13", "value_degrees": 119.5}
{"angle": "C5-C4-C13", "value_degrees": 119.2}
{"angle": "C4-C5-C6", "value_degrees": 122.1}
{"angle": "C5-C6-C7", "value_degrees": 119.8}
{"angle": "C6-C7-C8", "value_degrees": 121.2}
{"angle": "C6-C7-C12", "value_degrees": 119.6}
{"angle": "C8-C7-C12", "value_degrees": 119.1}
{"angle": "C7-C8-C9", "value_degrees": 121.1}
{"angle": "C8-C9-C10", "value_degrees": 119.9}
{"angle": "C9-C10-C11", "value_degrees": 120.2}

FC(F)[C@H]1C[C@@H]2CCCO[C@@H]2CS1:

{"bond": "F1-C2", "length_angstrom": 1.364}
{"bond": "C2-F3", "length_angstrom": 1.362}
{"bond": "C2-C4", "length_angstrom": 1.514}
{"bond": "C4-C5", "length_angstrom": 1.528}
{"bond": "C5-C6", "length_angstrom": 1.530}
{"bond": "C6-C7", "length_angstrom": 1.532}
{"bond": "C7-C8", "length_angstrom": 1.526}
{"bond": "C8-C9", "length_angstrom": 1.518}
{"bond": "C9-O10", "length_angstrom": 1.419}
{"bond": "O10-C11", "length_angstrom": 1.416}
{"bond": "C11-C12", "length_angstrom": 1.515}
{"bond": "C12-S13", "length_angstrom": 1.807}
{"bond": "S13-C4", "length_angstrom": 1.807}
{"bond": "C11-C6", "length_angstrom": 1.530}
{"bond": "C2-H14", "length_angstrom": 1.088}
{"bond": "C4-H15", "length_angstrom": 1.092}
{"bond": "C5-H16", "length_angstrom": 1.089}
{"bond": "C5-H17", "length_angstrom": 1.092}
{"bond": "C6-H18", "length_angstrom": 1.091}
{"bond": "C7-H19", "length_angstrom": 1.094}
{"bond": "C7-H20", "length_angstrom": 1.091}
{"bond": "C8-H21", "length_angstrom": 1.091}
{"bond": "C8-H22", "length_angstrom": 1.091}
{"bond": "C9-H23", "length_angstrom": 1.099}
{"bond": "C9-H24", "length_angstrom": 1.088}
{"bond": "C11-H25", "length_angstrom": 1.102}
{"bond": "C12-H26", "length_angstrom": 1.089}
{"bond": "C12-H27", "length_angstrom": 1.088}

{"angle": "F1-C2-F3", "value_degrees": 106.3}
{"angle": "F1-C2-C4", "value_degrees": 109.7}
{"angle": "F3-C2-C4", "value_degrees": 112.2}
{"angle": "C2-C4-C5", "value_degrees": 114.9}
{"angle": "C2-C4-S13", "value_degrees": 111.3}
{"angle": "C5-C4-S13", "value_degrees": 112.7}
{"angle": "C4-C5-C6", "value_degrees": 115.9}
{"angle": "C5-C6-C7", "value_degrees": 110.7}
{"angle": "C5-C6-C11", "value_degrees": 112.7}
{"angle": "C7-C6-C11", "value_degrees": 108.5}
{"angle": "C6-C7-C8", "value_degrees": 111.5}
{"angle": "C7-C8-C9", "value_degrees": 109.8}
{"angle": "C8-C9-O10", "value_degrees": 111.4}
{"angle": "C9-O10-C11", "value_degrees": 111.4}

COc1cnc(/C=N\c2ccccc2)cn1:

{"bond": "C1-O2", "length_angstrom": 1.429}
{"bond": "O2-C3", "length_angstrom": 1.336}
{"bond": "C3:C4", "length_angstrom": 1.409}
{"bond": "C4:N5", "length_angstrom": 1.314}
{"bond": "N5:C6", "length_angstrom": 1.353}
{"bond": "C6-C7", "length_angstrom": 1.480}
{"bond": "C7=N8", "length_angstrom": 1.274}
{"bond": "N8-C9", "length_angstrom": 1.409}
{"bond": "C9:C10", "length_angstrom": 1.395}
{"bond": "C10:C11", "length_angstrom": 1.389}
{"bond": "C11:C12", "length_angstrom": 1.391}
{"bond": "C12:C13", "length_angstrom": 1.391}
{"bond": "C13:C14", "length_angstrom": 1.390}
{"bond": "C6:C15", "length_angstrom": 1.388}
{"bond": "C15:N16", "length_angstrom": 1.343}
{"bond": "N16:C3", "length_angstrom": 1.316}
{"bond": "C14:C9", "length_angstrom": 1.394}
{"bond": "C1-H17", "length_angstrom": 1.087}
{"bond": "C1-H18", "length_angstrom": 1.087}
{"bond": "C1-H19", "length_angstrom": 1.084}
{"bond": "C4-H20", "length_angstrom": 1.081}
{"bond": "C7-H21", "length_angstrom": 1.087}
{"bond": "C10-H22", "length_angstrom": 1.081}
{"bond": "C11-H23", "length_angstrom": 1.081}
{"bond": "C12-H24", "length_angstrom": 1.080}
{"bond": "C13-H25", "length_angstrom": 1.081}
{"bond": "C14-H26", "length_angstrom": 1.081}
{"bond": "C15-H27", "length_angstrom": 1.079}

{"angle": "C1-O2-C3", "value_degrees": 116.2}
{"angle": "O2-C3-C4", "value_degrees": 116.9}
{"angle": "O2-C3-N16", "value_degrees": 120.8}
{"angle": "C4-C3-N16", "value_degrees": 122.3}
{"angle": "C3-C4-N5", "value_degrees": 121.0}
{"angle": "C4-N5-C6", "value_degrees": 117.7}
{"angle": "N5-C6-C7", "value_degrees": 113.3}
{"angle": "N5-C6-C15", "value_degrees": 120.4}
{"angle": "C7-C6-C15", "value_degrees": 126.3}
{"angle": "C6-C7-N8", "value_degrees": 130.8}
{"angle": "C7-N8-C9", "value_degrees": 121.5}
{"angle": "N8-C9-C10", "value_degrees": 120.5}
{"angle": "N8-C9-C14", "value_degrees": 119.6}
{"angle": "C10-C9-C14", "value_degrees": 119.8}

O=C(O)CNC(=O)c1cccc(Cl)c1:

{"bond": "O1=C2", "length_angstrom": 1.204}
{"bond": "C2-O3", "length_angstrom": 1.339}
{"bond": "C2-C4", "length_angstrom": 1.503}
{"bond": "C4-N5", "length_angstrom": 1.436}
{"bond": "N5-C6", "length_angstrom": 1.355}
{"bond": "C6=O7", "length_angstrom": 1.221}
{"bond": "C6-C8", "length_angstrom": 1.497}
{"bond": "C8:C9", "length_angstrom": 1.394}
{"bond": "C9:C10", "length_angstrom": 1.390}
{"bond": "C10:C11", "length_angstrom": 1.389}
{"bond": "C11:C12", "length_angstrom": 1.390}
{"bond": "C12-Cl13", "length_angstrom": 1.730}
{"bond": "C12:C14", "length_angstrom": 1.385}
{"bond": "C14:C8", "length_angstrom": 1.393}
{"bond": "O3-H15", "length_angstrom": 0.966}
{"bond": "C4-H16", "length_angstrom": 1.091}
{"bond": "C4-H17", "length_angstrom": 1.092}
{"bond": "N5-H18", "length_angstrom": 1.006}
{"bond": "C9-H19", "length_angstrom": 1.081}
{"bond": "C10-H20", "length_angstrom": 1.080}
{"bond": "C11-H21", "length_angstrom": 1.080}
{"bond": "C14-H22", "length_angstrom": 1.080}

{"angle": "O1-C2-O3", "value_degrees": 123.7}
{"angle": "O1-C2-C4", "value_degrees": 124.8}
{"angle": "O3-C2-C4", "value_degrees": 111.5}
{"angle": "C2-C4-N5", "value_degrees": 108.8}
{"angle": "C4-N5-C6", "value_degrees": 119.9}
{"angle": "N5-C6-O7", "value_degrees": 121.6}
{"angle": "N5-C6-C8", "value_degrees": 116.3}
{"angle": "O7-C6-C8", "value_degrees": 122.0}
{"angle": "C6-C8-C9", "value_degrees": 123.2}
{"angle": "C6-C8-C14", "value_degrees": 116.8}
{"angle": "C9-C8-C14", "value_degrees": 120.0}
{"angle": "C8-C9-C10", "value_degrees": 119.9}
{"angle": "C9-C10-C11", "value_degrees": 120.4}
{"angle": "C10-C11-C12", "value_degrees": 119.0}